Electron affinities of radicals, computed (isolated molecules, 298.15 K, machine-learned potential, ±0.6 kcal/mol)

radical: anion; electron affinity (kcal/mol)
[O]Cc1cc(C(F)(F)F)nc(C2CC2)n1: [O-]Cc1cc(C(F)(F)F)nc(C2CC2)n1; 61.8
[O]Cc1cc(-c2ccccc2)nc(C(=O)O)n1: O=C(O)c1nc(C[O-])cc(-c2ccccc2)n1; 68.7
O=Cc1cc(O)nc([S])n1: O=Cc1cc(O)nc([S-])n1; 74.0
O=Cc1cc(C(F)(F)F)nc([S])n1: O=Cc1cc(C(F)(F)F)nc([S-])n1; 79.4
[O]C(=O)c1nc(CO)cc(-c2ccccc2)n1: O=C([O-])c1nc(CO)cc(-c2ccccc2)n1; 88.4
[O]C(=O)c1nc(Br)cc(-c2ccccc2)n1: O=C([O-])c1nc(Br)cc(-c2ccccc2)n1; 89.4
[O]c1cc(C=O)nc(S)n1: O=Cc1cc([O-])nc(S)n1; 92.4
[O]C(=O)c1nc(S)cc(C(=O)O)n1: O=C(O)c1cc(S)nc(C(=O)[O-])n1; 95.8
O=C(O)c1cc([S])nc(C(=O)O)n1: O=C(O)c1cc([S-])nc(C(=O)O)n1; 97.2
[O]C(=O)c1cc(S)nc(C(=O)O)n1: O=C([O-])c1cc(S)nc(C(=O)O)n1; 103.9